Conformers of CO[C@@H]1[C@H](NS(=O)(=O)c2cccc(C#N)c2)CC[C@H]1C(F)F, calculated (isolated molecules, atoms numbered as in the SMILES, hydrogens last, machine-learned potential, ±0.1 kcal/mol):

| conformer | shape | relative energy (kcal/mol) |
| --- | --- | --- |
| 1 | C1-O2-C3-C4 -167°; C3-C4-N5-S6 94°; C4-N5-S6-O7 -172°; N5-S6-C9-C10 100°; C18-C19-C20-F21 -177° | 0.00 |
| 2 | C1-O2-C3-C4 -73°; C3-C4-N5-S6 161°; C4-N5-S6-O7 49°; N5-S6-C9-C10 -87°; C18-C19-C20-F21 -62°; hydrogen bond N5-H···O2 2.20 Å | 1.14 |
| 3 | C1-O2-C3-C4 -167°; C3-C4-N5-S6 93°; C4-N5-S6-O7 51°; N5-S6-C9-C10 -80°; C18-C19-C20-F21 -177° | 1.24 |
| 4 | C1-O2-C3-C4 -162°; C3-C4-N5-S6 81°; C4-N5-S6-O7 -161°; N5-S6-C9-C10 78°; C18-C19-C20-F21 -177° | 2.45 |